## Heats of reaction (calculated, gas phase, 298.15 K, ±2 kJ/mol)

reaction                                                            type                                                       heat of reaction (kJ/mol)  ΔG (kJ/mol)  log10 K
CC#CCSC(O)Cl + Cl (hydrogen chloride) = CC#CCSCO + ClCl (chlorine)  reverse of the chlorination of a saturated carbon          129                        124          -21.6
CC(N)F + 2 O (water) = CC(F)[N+](=O)[O-] + 3 [H][H] (hydrogen)      reverse of the reduction of the nitro group with hydrogen  478                        463          -81.0